## Reaction thermochemistry (computed, isolated molecules, 298.15 K, machine-learned potential, ±0.8 kcal/mol)

reaction,type,heat of reaction (kcal/mol)
CCCS(=O)(=O)NCC=O + [H][H] ⇌ CCCS(=O)(=O)NCCO,hydrogenation of the C=O bond,-19.0
CCCS(=O)(=O)NCC=O + O ⇌ CCCS(=O)(=O)NCC(O)O,hydration of the carbonyl group,-8.5
CCCS(=O)(=O)NCC=O + CO ⇌ CCCS(=O)(=O)NCC(O)OC,addition of methanol to the carbonyl group,-14.7
CCCS(=O)(=O)NCC=O + ClCl ⇌ CCCS(=O)(=O)NC(Cl)C=O + Cl,chlorination of a saturated carbon,-28.8
O=C1C=CC(=O)C(c2ccc([N+](=O)[O-])cc2)=C1 + [H][H] ⇌ O=C1C=CC(O)C=C1c1ccc([N+](=O)[O-])cc1,hydrogenation of the C=O bond,-12.7
O=C1C=CC(=O)C(c2ccc([N+](=O)[O-])cc2)=C1 + O ⇌ O=C1C=CC(O)(O)C=C1c1ccc([N+](=O)[O-])cc1,hydration of the carbonyl group,-0.2
O=C1C=CC(=O)C(c2ccc([N+](=O)[O-])cc2)=C1 + ClCl ⇌ O=C1C=CC(=O)C(c2ccc([N+](=O)[O-])c(Cl)c2)=C1 + Cl,chlorination of the aromatic ring,-21.9
O=C1C=CC(=O)C(c2ccc([N+](=O)[O-])cc2)=C1 + C#N ⇌ N#CC1(O)C=CC(=O)C(c2ccc([N+](=O)[O-])cc2)=C1,addition of hydrogen cyanide to the carbonyl group,-3.2